Reaction enthalpies from bond strengths, computed (isolated molecules, 298.15 K, bond dissociation enthalpies in kJ/mol, from a machine-learned potential, ±2 kJ/mol)

CC(C)(C)c1ccc(Cc2ccccc2)nn1 + OO -> CC(C)(C)c1ccc(O)nn1 + OCc1ccccc1
Broken: C-C in CC(C)(C)c1ccc(Cc2ccccc2)nn1 374.7, O-O in OO 209.5
Formed: C-O in CC(C)(C)c1ccc(O)nn1 483.0, C-O in OCc1ccccc1 340.2
ΔH = 584.2 - 823.2 = -239.0 kJ/mol

CC(C)(C)c1ccc(F)nn1 + CCl -> CF + CC(C)(C)c1ccc(Cl)nn1
Broken: F-C in CC(C)(C)c1ccc(F)nn1 525.3, C-Cl in CCl 349.7
Formed: F-C in CF 461.5, C-Cl in CC(C)(C)c1ccc(Cl)nn1 389.8
ΔH = 875.0 - 851.3 = 23.7 kJ/mol

CC(C)(C)c1ccc(N)nn1 + CCl -> C + CC(C)(CCl)c1ccc(N)nn1
Broken: H-C in CC(C)(C)c1ccc(N)nn1 430.9, C-Cl in CCl 349.7
Formed: H-C in C 438.0, C-Cl in CC(C)(CCl)c1ccc(N)nn1 366.0
ΔH = 780.6 - 804.0 = -23.4 kJ/mol

CC(C)c1ccc(C(C)(C)C)nn1 + Br -> CBr + CCc1ccc(C(C)(C)C)nn1
Broken: C-C in CC(C)c1ccc(C(C)(C)C)nn1 325.3, Br-H in Br 364.7
Formed: C-Br in CBr 293.5, C-H in CCc1ccc(C(C)(C)C)nn1 369.5
ΔH = 690.0 - 663.0 = 27.0 kJ/mol

CC(C)c1ccc(C(N)=O)nn1 + N -> CN + CCc1ccc(C(N)=O)nn1
Broken: C-C in CC(C)c1ccc(C(N)=O)nn1 323.2, N-H in N 448.6
Formed: C-N in CN 352.4, C-H in CCc1ccc(C(N)=O)nn1 367.7
ΔH = 771.8 - 720.1 = 51.7 kJ/mol